# Calculated enthalpies of isomers (gas phase, 298.15 K)

## C4H8ClNO2S (±0.008 eV)

isomer: ΔH relative to the lowest isomer listed (eV)
- C[S@@](=O)C[C@H](Cl)C(N)=O: 0.000
- C[S@@](=O)C[C@@H](Cl)C(N)=O: 0.037

## C7H13ClN2O3S2 (±0.011 eV)

- NC(=O)[C@@H]1SCCC[C@@H](Cl)[C@@H]1S(N)(=O)=O: 0.000
- NC(=O)[C@@H]1SCCC[C@H](Cl)[C@H]1S(N)(=O)=O: 0.040
- NC(=O)[C@@H]1SCCC[C@@H](Cl)[C@H]1S(N)(=O)=O: 0.111
- NC(=O)[C@@H]1SCCC[C@H](Cl)[C@@H]1S(N)(=O)=O: 0.160

## C8H10O2 (±0.009 eV)

- C=CO[C@@H](O)/C=C/C#CC: 0.000
- C=CO[C@@H](O)/C=C\C#CC: 0.017

## C7H9NO3 (±0.02 eV)

- Cc1cc(C(=O)O)n(C)c1O: 0.000
- OCc1ccnc(O)c1CO: 0.486
- CC(=O)O[C@@]1(C#N)CCCO1: 0.783
- CCOc1cc(C(N)=O)co1: 0.825
- CC(C)c1ncc(OC=O)o1: 0.843
- COC(=O)c1c[nH]cc1OC: 1.039
- COC(=O)COc1ccc[nH]1: 1.075
- CCc1cc(OC(C)=O)on1: 1.543
- CCc1cc(C(=O)OC)no1: 1.630
- C=Cc1oc(OC)cc1NO: 3.688

## C11H20ClN3O (±0.011 eV)

- C=C[C@@H]1[C@@H](NCCO)N[C@H]2[C@@H]1NCC[C@H]2Cl: 0.000
- C=C[C@@H]1[C@@H](NCCO)N[C@H]2[C@@H]1NCC[C@@H]2Cl: 0.001
- C=C[C@@H]1[C@@H](NCCO)N[C@H]2[C@H]1NCC[C@H]2Cl: 0.034
- C=C[C@@H]1[C@@H](NCCO)N[C@@H]2[C@@H]1NCC[C@@H]2Cl: 0.106

## C11H10BNO2 (±0.03 eV)

- OB(O)c1cccc(-c2ccncc2)c1: 0.000
- OB(O)c1ncccc1-c1ccccc1: 0.019
- N#Cc1ccc(/C=C/C=C/B(O)O)cc1: 1.011
- N#Cc1ccc(C2=C[C@@H](B(O)O)C2)cc1: 1.542
- N#Cc1ccc(CC=C=CB(O)O)cc1: 1.653
- N#Cc1ccc(C=C=CCB(O)O)cc1: 1.711

## C7H14BFN2O5 (±0.011 eV)

- CCO[C@@]1(B(O)O)[C@H](F)[C@H]1C(=O)OCNN: 0.000
- CCO[C@@]1(B(O)O)[C@H](C(=O)OCNN)[C@@H]1F: 0.014
- CCO[C@@]1(B(O)O)[C@@H](F)[C@@H]1C(=O)OCNN: 0.024
- CCO[C@]1(B(O)O)[C@H](C(=O)OCNN)[C@@H]1F: 0.204

## C8H13NO2S (±0.01 eV)

- CC(=O)[C@@H]1CC[C@H]2OCS[C@H]2N1: 0.000
- CC(=O)[C@@H]1CC[C@@H]2OCS[C@@H]2N1: 0.115
- CC(=O)[C@@H]1CC[C@H]2OCS[C@@H]2N1: 0.169
- CC(=O)[C@@H]1CC[C@@H]2OCS[C@H]2N1: 0.215